## Bond strengths (computed, gas phase, 298.15 K, ±2 kJ/mol)

### CCCOC(=O)c1cccc(C(C)(C)C)c1

bond: radicals formed; bond dissociation enthalpy (kJ/mol)
C-C: methyl radical, [CH3] + [CH2]COC(=O)c1cccc(C(C)(C)C)c1; 379.7
C-C: ethyl radical, [CH2]C + [CH2]OC(=O)c1cccc(C(C)(C)C)c1; 372.6
C-O: [CH2]CC + CC(C)(C)c1cccc(C([O])=O)c1; 374.8
C-O: CCC[O] + CC(C)(C)c1cccc([C]=O)c1; 420.4
C-C: CCCO[C]=O + CC(C)(C)c1c[c]ccc1; 450.0
C-C: CCCOC(=O)c1c[c]ccc1 + tert-butyl radical, C[C](C)C; 413.7
C-C: CCCOC(=O)c1cccc([C](C)C)c1 + methyl radical, [CH3]; 318.6
C-H: [CH2]CCOC(=O)c1cccc(C(C)(C)C)c1 + hydrogen atom, [H]; 425.5
C-H: C[CH]COC(=O)c1cccc(C(C)(C)C)c1 + hydrogen atom, [H]; 417.5
C-H: CC[CH]OC(=O)c1cccc(C(C)(C)C)c1 + hydrogen atom, [H]; 409.7
C-H: CCCOC(=O)c1[c]ccc(C(C)(C)C)c1 + hydrogen atom, [H]; 476.6
C-H: CCCOC(=O)c1c[c]cc(C(C)(C)C)c1 + hydrogen atom, [H]; 470.9
C-H: CCCOC(=O)c1cc[c]c(C(C)(C)C)c1 + hydrogen atom, [H]; 466.2
C-H: [CH2]C(C)(C)c1cccc(C(=O)OCCC)c1 + hydrogen atom, [H]; 427.8
C-H: CCCOC(=O)c1[c]c(C(C)(C)C)ccc1 + hydrogen atom, [H]; 469.4

### CCCOC(=O)c1cccc(C)c1

C-C: methyl radical, [CH3] + [CH2]COC(=O)c1cccc(C)c1; 379.7
C-C: ethyl radical, [CH2]C + [CH2]OC(=O)c1cccc(C)c1; 372.7
C-O: [CH2]CC + Cc1cccc(C([O])=O)c1; 375.2
C-O: CCC[O] + Cc1cccc([C]=O)c1; 420.0
C-C: CCCO[C]=O + Cc1c[c]ccc1; 449.3
C-C: CCCOC(=O)c1c[c]ccc1 + methyl radical, [CH3]; 433.1
C-H: [CH2]CCOC(=O)c1cccc(C)c1 + hydrogen atom, [H]; 427.0
C-H: C[CH]COC(=O)c1cccc(C)c1 + hydrogen atom, [H]; 416.4
C-H: CC[CH]OC(=O)c1cccc(C)c1 + hydrogen atom, [H]; 410.0
C-H: CCCOC(=O)c1[c]ccc(C)c1 + hydrogen atom, [H]; 476.5
C-H: CCCOC(=O)c1c[c]cc(C)c1 + hydrogen atom, [H]; 471.7
C-H: CCCOC(=O)c1cc[c]c(C)c1 + hydrogen atom, [H]; 471.2
C-H: [CH2]c1cccc(C(=O)OCCC)c1 + hydrogen atom, [H]; 376.3
C-H: CCCOC(=O)c1[c]c(C)ccc1 + hydrogen atom, [H]; 474.7